Computed electron affinities of radicals (isolated molecules, 298.15 K, ±0.6 kcal/mol)

radical                                   anion                                      electron affinity (kcal/mol)
CC(=O)c1cccc(C(=O)N[CH]C(N)=O)c1          CC(=O)c1cccc(C(=O)N[CH-]C(N)=O)c1          43.4
CC(=O)c1cccc(C(=O)N[CH]C#N)c1             CC(=O)c1cccc(C(=O)N[CH-]C#N)c1             43.9
CC(=O)c1cccc(C(=O)N[CH]C(=O)O)c1          CC(=O)c1cccc(C(=O)N[CH-]C(=O)O)c1          48.3
[CH2]C(=O)c1cccc(C(=O)NCC(C)C)c1          [CH2-]C(=O)c1cccc(C(=O)NCC(C)C)c1          54.2
[CH2]C(=O)Oc1cccc(C(=O)NCS)c1             [CH2-]C(=O)Oc1cccc(C(=O)NCS)c1             57.0
[CH2]C(=O)c1cccc(C(=O)NCC(N)=O)c1         [CH2-]C(=O)c1cccc(C(=O)NCC(N)=O)c1         58.0
[CH2]C(=O)c1cccc(C(=O)NCC#N)c1            [CH2-]C(=O)c1cccc(C(=O)NCC#N)c1            58.4
[CH2]C(=O)c1cccc(C(=O)NCC(=O)O)c1         [CH2-]C(=O)c1cccc(C(=O)NCC(=O)O)c1         60.1
[CH2]C(=O)Oc1cccc(C(=O)NC[N+](=O)[O-])c1  [CH2-]C(=O)Oc1cccc(C(=O)NC[N+](=O)[O-])c1  60.5
CC(=O)Oc1cccc(C(=O)NC[S])c1               CC(=O)Oc1cccc(C(=O)NC[S-])c1               60.7
CC(=O)c1cccc(C(=O)[N]CC(C)C)c1            CC(=O)c1cccc(C(=O)[N-]CC(C)C)c1            73.5
CC(=O)Oc1cccc(C(=O)[N]CS)c1               CC(=O)Oc1cccc(C(=O)[N-]CS)c1               77.3
CC(=O)c1cccc(C(=O)NCC([NH])=O)c1          CC(=O)c1cccc(C(=O)NCC([NH-])=O)c1          85.2
CC(=O)c1cccc(C(=O)[N]CC(N)=O)c1           CC(=O)c1cccc(C(=O)[N-]CC(N)=O)c1           85.3
CC(=O)Oc1cccc(C(=O)[N]C[N+](=O)[O-])c1    CC(=O)Oc1cccc(C(=O)[N-]C[N+](=O)[O-])c1    87.8
CC(=O)c1cccc(C(=O)[N]CC#N)c1              CC(=O)c1cccc(C(=O)[N-]CC#N)c1              89.1
CC(=O)c1cccc(C(=O)[N]CC(=O)O)c1           CC(=O)c1cccc(C(=O)[N-]CC(=O)O)c1           93.9
CC(=O)c1cccc(C(=O)NCC([O])=O)c1           CC(=O)c1cccc(C(=O)NCC(=O)[O-])c1           99.1